**Calculated heats of reaction (gas phase, 298.15 K, machine-learned potential, ±0.6 kcal/mol)**

reaction,reaction enthalpy (kcal/mol),ΔG (kcal/mol),log10 K
CC(CF)[N+](=O)[O-] + ClCl = O=[N+]([O-])C(CF)CCl + Cl,-25.4,-24.7,18.1
CC(CN(C)C)C(=O)O = CCCN(C)C + O=C=O,-3.2,-14.7,10.8
CC(CN(C)C)C(C)(C)C + C = CC(C)C + CC(C)CN(C)C,1.5,-0.9,0.7